**Reaction enthalpies from bond strengths (computed, gas phase, 298.15 K, bond dissociation enthalpies in kcal/mol, from a machine-learned potential, ±0.8 kcal/mol)**

Cc1cc(C(C)c2ccc3cocc3c2)cc(P(C)C)c1 + chlorine (ClCl) → hydrogen chloride (Cl) + Cc1cc(C(C)c2ccc3c(Cl)occ3c2)cc(P(C)C)c1
Broken: H-C in Cc1cc(C(C)c2ccc3cocc3c2)cc(P(C)C)c1 119.8, Cl-Cl in chlorine (ClCl) 57.8
Formed: H-Cl in hydrogen chloride (Cl) 103.0, C-Cl in Cc1cc(C(C)c2ccc3c(Cl)occ3c2)cc(P(C)C)c1 101.8
ΔH = 177.6 - 204.8 = -27.2 kcal/mol